Bond strengths (computed, gas phase, 298.15 K, from a machine-learned potential, ±1.9 kJ/mol)

C=CC[SiH2]C[SiH3]

bond	radicals formed	bond dissociation enthalpy (kJ/mol)
C-Si	allyl radical ([CH2]C=C) + [SiH2]C[SiH3]	310.2
C-H	C=C[CH][SiH2]C[SiH3] + hydrogen atom ([H])	363.4
C-Si	[CH2][SiH2]CC=C + [SiH3]	370.4
C-Si	C=CC[SiH2] + [CH2][SiH3]	379.9
Si-H	C=CC[SiH2]C[SiH2] + hydrogen atom ([H])	383.7
Si-H	C=CC[SiH]C[SiH3] + hydrogen atom ([H])	388.1
C-C	vinyl radical ([CH]=C) + [CH2][SiH2]C[SiH3]	415.9
C-H	C=CC[SiH2][CH][SiH3] + hydrogen atom ([H])	416.0
C-H	C=[C]C[SiH2]C[SiH3] + hydrogen atom ([H])	448.3
C-H	[CH]=CC[SiH2]C[SiH3] + hydrogen atom ([H])	466.8

C=CC[SiH2]C[Si](C)(C)C

bond	radicals formed	bond dissociation enthalpy (kJ/mol)
C-Si	allyl radical ([CH2]C=C) + C[Si](C)(C)C[SiH2]	308.3
C-H	C=C[CH][SiH2]C[Si](C)(C)C + hydrogen atom ([H])	361.8
C-Si	C=CC[SiH2] + [CH2][Si](C)(C)C	381.2
C-Si	C=CC[SiH2]C[Si](C)C + methyl radical ([CH3])	386.9
Si-H	C=CC[SiH]C[Si](C)(C)C + hydrogen atom ([H])	387.2
C-Si	[CH2][SiH2]CC=C + C[Si](C)C	389.5
C-H	C=CC[SiH2][CH][Si](C)(C)C + hydrogen atom ([H])	414.6
C-C	vinyl radical ([CH]=C) + [CH2][SiH2]C[Si](C)(C)C	415.1
C-H	[CH2][Si](C)(C)C[SiH2]CC=C + hydrogen atom ([H])	424.2
C-H	C=[C]C[SiH2]C[Si](C)(C)C + hydrogen atom ([H])	446.9
C-H	[CH]=CC[SiH2]C[Si](C)(C)C + hydrogen atom ([H])	465.5

C=CC[SiH2]S

bond	radicals formed	bond dissociation enthalpy (kJ/mol)
C-Si	allyl radical ([CH2]C=C) + [SiH2]S	306.8
C-H	C=C[CH][SiH2]S + hydrogen atom ([H])	365.2
S-H	C=CC[SiH2][S] + hydrogen atom ([H])	377.9
Si-H	C=CC[SiH]S + hydrogen atom ([H])	380.4
S-Si	C=CC[SiH2] + sulfanyl radical ([SH])	385.1
C-C	vinyl radical ([CH]=C) + [CH2][SiH2]S	416.1
C-H	C=[C]C[SiH2]S + hydrogen atom ([H])	449.7
C-H	[CH]=CC[SiH2]S + hydrogen atom ([H])	466.6

C=CC[SiH2]c1ccc(C(F)(F)F)cc1

bond	radicals formed	bond dissociation enthalpy (kJ/mol)
C-Si	allyl radical ([CH2]C=C) + FC(F)(F)c1ccc([SiH2])cc1	304.3
C-H	C=C[CH][SiH2]c1ccc(C(F)(F)F)cc1 + hydrogen atom ([H])	361.0
Si-H	C=CC[SiH]c1ccc(C(F)(F)F)cc1 + hydrogen atom ([H])	382.5
C-C	vinyl radical ([CH]=C) + [CH2][SiH2]c1ccc(C(F)(F)F)cc1	416.6
C-Si	C=CC[SiH2] + FC(F)(F)c1cc[c]cc1	421.9
C-H	C=[C]C[SiH2]c1ccc(C(F)(F)F)cc1 + hydrogen atom ([H])	449.0
C-C	C=CC[SiH2]c1cc[c]cc1 + F[C](F)F	461.0
C-H	[CH]=CC[SiH2]c1ccc(C(F)(F)F)cc1 + hydrogen atom ([H])	466.8
C-H	C=CC[SiH2]c1[c]cc(C(F)(F)F)cc1 + hydrogen atom ([H])	467.9
C-H	C=CC[SiH2]c1c[c]c(C(F)(F)F)cc1 + hydrogen atom ([H])	476.0
C-F	C=CC[SiH2]c1ccc([C](F)F)cc1 + fluorine atom ([F])	496.5

C=CC[SiH2]c1ccc(C)cc1

bond	radicals formed	bond dissociation enthalpy (kJ/mol)
C-Si	allyl radical ([CH2]C=C) + Cc1ccc([SiH2])cc1	302.7
C-H	C=C[CH][SiH2]c1ccc(C)cc1 + hydrogen atom ([H])	358.0
C-H	[CH2]c1ccc([SiH2]CC=C)cc1 + hydrogen atom ([H])	373.8
Si-H	C=CC[SiH]c1ccc(C)cc1 + hydrogen atom ([H])	384.6
C-C	vinyl radical ([CH]=C) + [CH2][SiH2]c1ccc(C)cc1	415.7
C-Si	C=CC[SiH2] + Cc1cc[c]cc1	422.6
C-C	C=CC[SiH2]c1cc[c]cc1 + methyl radical ([CH3])	431.3
C-H	C=[C]C[SiH2]c1ccc(C)cc1 + hydrogen atom ([H])	447.5
C-H	C=CC[SiH2]c1[c]cc(C)cc1 + hydrogen atom ([H])	465.1
C-H	[CH]=CC[SiH2]c1ccc(C)cc1 + hydrogen atom ([H])	465.7
C-H	C=CC[SiH2]c1c[c]c(C)cc1 + hydrogen atom ([H])	469.5

C=C[SiH2]C

bond	radicals formed	bond dissociation enthalpy (kJ/mol)
C-Si	C=C[SiH2] + methyl radical ([CH3])	369.1
Si-H	C=C[SiH]C + hydrogen atom ([H])	381.9
C-Si	vinyl radical ([CH]=C) + C[SiH2]	409.6
C-H	[CH2][SiH2]C=C + hydrogen atom ([H])	424.8
C-H	C=[C][SiH2]C + hydrogen atom ([H])	427.2
C-H	[CH]=C[SiH2]C + hydrogen atom ([H])	449.5